**Conformers, calculated (gas phase, atoms numbered as in the SMILES, hydrogens last, ±0.004 eV)**

**C=C(/C=C\CCO)c1ccncc1**

conformer: shape, energy above the lowest (eV)
1: C1-C2-C3-C4 -47°; C3-C4-C5-C6 111°; C4-C5-C6-O7 -62°; C5-C6-O7-H22 61°; C1-C2-C8-C9 -32°, 0.000
2: C1-C2-C3-C4 148°; C3-C4-C5-C6 -90°; C4-C5-C6-O7 65°; C5-C6-O7-H22 -56°; C1-C2-C8-C9 127°, 0.033
3: C1-C2-C3-C4 -61°; C3-C4-C5-C6 -112°; C4-C5-C6-O7 62°; C5-C6-O7-H22 61°; C1-C2-C8-C9 -32°, 0.046
4: C1-C2-C3-C4 150°; C3-C4-C5-C6 -136°; C4-C5-C6-O7 -64°; C5-C6-O7-H22 177°; C1-C2-C8-C9 -44°, 0.061
5: C1-C2-C3-C4 -151°; C3-C4-C5-C6 140°; C4-C5-C6-O7 61°; C5-C6-O7-H22 68°; C1-C2-C8-C9 -133°, 0.067

**C=C(/C=C\CCl)C(C)(C)C**

1: C1-C2-C3-C4 48°; C3-C4-C5-Cl6 -105°; C1-C2-C7-C8 114°, 0.000
2: C1-C2-C3-C4 -54°; C3-C4-C5-Cl6 107°; C1-C2-C7-C8 -121°, 0.001
3: C1-C2-C3-C4 -61°; C3-C4-C5-Cl6 -120°; C1-C2-C7-C8 -122°, 0.010
4: C1-C2-C3-C4 -55°; C3-C4-C5-Cl6 -124°; C1-C2-C7-C8 4°, 0.010

**C=C(/C=C/CCl)CN**

1: C1-C2-C3-C4 179°; C3-C4-C5-Cl6 -118°; C1-C2-C7-N8 0°; C2-C7-N8-H17 -59°, 0.000
2: C1-C2-C3-C4 175°; C3-C4-C5-Cl6 -117°; C1-C2-C7-N8 107°; C2-C7-N8-H17 -59°, 0.003
3: C1-C2-C3-C4 -174°; C3-C4-C5-Cl6 2°; C1-C2-C7-N8 -107°; C2-C7-N8-H17 61°, 0.049
4: C1-C2-C3-C4 -176°; C3-C4-C5-Cl6 2°; C1-C2-C7-N8 -5°; C2-C7-N8-H17 175°, 0.055
5: C1-C2-C3-C4 -36°; C3-C4-C5-Cl6 116°; C1-C2-C7-N8 -115°; C2-C7-N8-H17 70°, 0.091

**C=C(/C=C\CCl)CN**

1: C1-C2-C3-C4 47°; C3-C4-C5-Cl6 -104°; C1-C2-C7-N8 -115°; C2-C7-N8-H17 -61°, 0.000
2: C1-C2-C3-C4 47°; C3-C4-C5-Cl6 -104°; C1-C2-C7-N8 6°; C2-C7-N8-H17 68°, 0.013
3: C1-C2-C3-C4 -50°; C3-C4-C5-Cl6 -128°; C1-C2-C7-N8 -1°; C2-C7-N8-H17 -57°, 0.021
4: C1-C2-C3-C4 -45°; C3-C4-C5-Cl6 -130°; C1-C2-C7-N8 -114°; C2-C7-N8-H17 70°, 0.025
5: C1-C2-C3-C4 -51°; C3-C4-C5-Cl6 -124°; C1-C2-C7-N8 4°; C2-C7-N8-H17 70°, 0.038

**C=C(/C=C/CCl)OC(C)=O**

1: C1-C2-C3-C4 180°; C3-C4-C5-Cl6 -119°; C1-C2-O7-C8 39°; C2-O7-C8-C9 178°, 0.000
2: C1-C2-C3-C4 179°; C3-C4-C5-Cl6 -2°; C1-C2-O7-C8 -41°; C2-O7-C8-C9 -179°, 0.021
3: C1-C2-C3-C4 -37°; C3-C4-C5-Cl6 -117°; C1-C2-O7-C8 -114°; C2-O7-C8-C9 -178°, 0.080
4: C1-C2-C3-C4 34°; C3-C4-C5-Cl6 116°; C1-C2-O7-C8 28°; C2-O7-C8-C9 179°, 0.118
5: C1-C2-C3-C4 32°; C3-C4-C5-Cl6 -119°; C1-C2-O7-C8 32°; C2-O7-C8-C9 180°, 0.118

**C=C(/C=C\CCl)OC(C)=O**

1: C1-C2-C3-C4 53°; C3-C4-C5-Cl6 -103°; C1-C2-O7-C8 -109°; C2-O7-C8-C9 -175°, 0.000
2: C1-C2-C3-C4 -161°; C3-C4-C5-Cl6 -104°; C1-C2-O7-C8 -98°; C2-O7-C8-C9 -179°, 0.004
3: C1-C2-C3-C4 -45°; C3-C4-C5-Cl6 102°; C1-C2-O7-C8 -111°; C2-O7-C8-C9 -179°, 0.040
4: C1-C2-C3-C4 -180°; C3-C4-C5-Cl6 126°; C1-C2-O7-C8 -54°; C2-O7-C8-C9 -179°, 0.073
5: C1-C2-C3-C4 -171°; C3-C4-C5-Cl6 -98°; C1-C2-O7-C8 36°; C2-O7-C8-C9 -177°, 0.074